# Conformers, computed (gas phase, atoms numbered as in the SMILES, hydrogens last, machine-learned potential, ±0.1 kcal/mol)

## C[C@H]1C=C[C@@H](C2CCC2)C=C1

conformer	shape	ΔE (kcal/mol)
1	C4-C5-C6-C7 -170°	0.00
2	C4-C5-C6-C7 69°	0.58
3	C4-C5-C6-C7 -50°	1.16
4	C4-C5-C6-C7 -68°	1.30

## C[C@H]1C=C[C@H](C2CCC2)C=C1

conformer	shape	ΔE (kcal/mol)
1	C4-C5-C6-C7 65°	0.00
2	C4-C5-C6-C7 53°	0.73
3	C4-C5-C6-C7 -175°	1.22

## C[C@H]1C=C[C@@H](CCl)C=C1

conformer	shape	ΔE (kcal/mol)
1	C4-C5-C6-Cl7 -65°	0.00
2	C4-C5-C6-Cl7 63°	0.42

## C[C@H]1C=C[C@H](CCl)C=C1

conformer	shape	ΔE (kcal/mol)
1	C4-C5-C6-Cl7 171°	0.00
2	C4-C5-C6-Cl7 -63°	0.67